## Fish of single atoms of C, H, N and O, C5H3N5O, calculated

Start (Å):
O 3.35 0.00 -0.01
C 2.32 0.46 0.02
C 0.24 1.58 -0.02
C -0.67 1.14 -0.01
C -1.63 0.26 -0.02
H -2.49 -0.46 -0.03
N -3.37 -1.22 -0.04
H -3.39 0.07 0.01
C -3.39 1.18 0.02
N -2.47 0.54 0.06
H -0.75 -1.07 0.01
N 0.24 -1.55 0.03
N 1.23 -1.14 -0.04
N 2.42 -0.54 -0.06

Relaxed: C5HN4O and H2N
Energy released: 58.1 eV, ±2%

Relaxed positions (Å):
O (3.14, 1.80, 0.14); C (2.50, 0.79, 0.03); C (1.05, 0.75, 0.03); C (-0.17, 0.69, 0.03); C (-1.54, 0.59, 0.02); H (-4.34, -2.48, 0.11); N (-4.06, -1.50, 0.00); H (-4.95, -0.99, -0.04); C (-3.06, 2.62, 0.17); N (-2.32, 1.70, 0.10); H (-2.06, -0.36, -0.04); N (1.86, -2.43, -0.32); N (2.42, -1.46, -0.21); N (3.16, -0.46, -0.10)


## House of single atoms of B, B16

Start (Å):
B -3.19 -0.03 0.05
B -1.67 0.14 -0.01
B -0.23 0.02 -0.04
B 1.26 -0.09 -0.05
B 2.70 0.08 0.03
B 3.23 1.09 -0.03
B 3.23 2.59 -0.10
B 3.24 3.98 0.02
B 2.18 5.25 0.06
B 1.26 6.27 -0.08
B 0.20 7.30 0.14
B -0.83 6.45 -0.11
B -1.88 5.44 -0.05
B -3.06 4.42 -0.04
B -3.14 2.93 -0.01
B -3.20 1.38 0.10

Relaxed: B16
Energy released: 335 kcal/mol, ±2%


## Stick-man of single atoms of Si, Si19

Start (Å):
Si 2.12 0.07 -0.04
Si 1.08 1.85 0.07
Si -1.18 1.81 -0.02
Si -2.28 0.04 -0.06
Si -1.09 -1.85 -0.06
Si 1.17 -1.83 0.03
Si 0.00 -4.28 0.01
Si -0.10 -6.58 -0.03
Si -0.05 -8.68 0.08
Si -5.06 -2.75 0.01
Si -3.22 -3.38 0.03
Si 3.50 -1.70 0.02
Si 5.14 -0.51 -0.14
Si -3.69 -14.51 0.01
Si -2.63 -12.85 -0.13
Si -1.61 -11.19 -0.00
Si 1.56 -11.25 -0.05
Si 2.65 -12.82 -0.05
Si 3.66 -14.50 0.04

Relaxed: Si19
Energy released: 25.5 eV, ±2%

Heated to 2200 K, 1.5 ps at each temperature: Si10 and Si9